Isomers (calculated, isolated molecules, 298.15 K):

C9H17P (±0.8 kJ/mol)

isomer,ΔH relative to the lowest isomer listed (kJ/mol)
CC/C=C(\C1CC1)P(C)C,0.0
CC/C=C(/C1CC1)P(C)C,0.2

C6H7F5 (±0.9 kJ/mol)

isomer,ΔH relative to the lowest isomer listed (kJ/mol)
FC(F)[C@H]1C[C@@H]1CC(F)(F)F,0.0
FC(F)[C@H]1C[C@H]1CC(F)(F)F,5.8

C11H15NS3 (±1 kJ/mol)

isomer,ΔH relative to the lowest isomer listed (kJ/mol)
c1nscc1C[C@H]1CS[C@H]2CSCC[C@H]12,0.0
c1nscc1C[C@H]1CS[C@@H]2CSCC[C@@H]12,1.9
c1nscc1C[C@H]1CS[C@@H]2CSCC[C@H]12,10.7
c1nscc1C[C@H]1CS[C@H]2CSCC[C@@H]12,12.4

C5H10BrF (±1.4 kJ/mol)

isomer,ΔH relative to the lowest isomer listed (kJ/mol)
CC(C)[C@H](F)CBr,0.0
C[C@H](Br)CCCF,2.9
CCC[C@H](Br)CF,9.3

C12H13F (±1 kJ/mol)

isomer,ΔH relative to the lowest isomer listed (kJ/mol)
FC/C=C/C=C/Cc1ccccc1,0.0
FC/C=C\C=C\Cc1ccccc1,5.9
FC/C=C/C=C\Cc1ccccc1,6.0
FC/C=C\C=C/Cc1ccccc1,13.9

C6H7F3N4O2S (±3 kJ/mol)

isomer,ΔH relative to the lowest isomer listed (kJ/mol)
Nc1ncc(S(N)(=O)=O)c(C(F)(F)F)c1N,0.0
CCS(=O)(=O)c1nc(N)nc(C(F)(F)F)n1,11.1